Computed enthalpies of isomers (gas phase, 298.15 K)

**C7H11NO3 (±0.5 kcal/mol)**

isomer,relative enthalpy (kcal/mol)
CC(=O)N[C@H]1C[C@@H]1OC(C)=O,0.0
CC(=O)OCC(=C=O)N(C)C,26.0

**C4H4F3NO2 (±0.2 kcal/mol)**

isomer,relative enthalpy (kcal/mol)
O=[N+]([O-])/C=C/CC(F)(F)F,0.0
O=[N+]([O-])/C=C\CC(F)(F)F,0.9

**C8H10O3S (±0.2 kcal/mol)**

isomer,relative enthalpy (kcal/mol)
C#C/C=C\OCC(=C)S(C)(=O)=O,0.0
C#C/C=C/OCC(=C)S(C)(=O)=O,0.2

**C14H27NS2 (±0.3 kcal/mol)**

isomer,relative enthalpy (kcal/mol)
C[C@H]1CSCC[C@@H]1CS[C@H]1CCCCCCN1,0.0
C[C@H]1CSCC[C@@H]1CS[C@@H]1CCCCCCN1,0.5
C[C@H]1CSCC[C@H]1CS[C@H]1CCCCCCN1,2.6
C[C@H]1CSCC[C@H]1CS[C@@H]1CCCCCCN1,2.9

**C7H13NO2S (±0.2 kcal/mol)**

isomer,relative enthalpy (kcal/mol)
N[C@H]1O[C@H]2[C@@H](CO)C[C@H]2CS1,0.0
N[C@H]1O[C@H]2[C@H](CO)C[C@H]2CS1,0.7
N[C@H]1O[C@@H]2[C@H](CO)C[C@H]2CS1,7.5
N[C@H]1O[C@@H]2[C@@H](CO)C[C@H]2CS1,7.6

**C13H18N2O (±0.7 kcal/mol)**

isomer,relative enthalpy (kcal/mol)
CC(=O)N[C@H]1CCc2ccccc2[C@H]1CN,0.0
CC(C)(C)/C=N/C(=O)Cc1ccc(N)cc1,17.5
c1ccc(CO[C@]23CCC[C@H]2NCC3)nc1,33.6
C=C[C@H](COC)N/C=C\c1ccc(N)cc1,57.7
C=C[C@H](N/C=C\Oc1ccccc1)N(C)C,70.5